## Calculated bonds broken and formed (isolated molecules, 298.15 K, bond dissociation enthalpies in kJ/mol, ±2 kJ/mol)

CC(C)CN=CCCN + hydrogen peroxide, OO → CC(C)CN=C(O)CCN + water, O; broken C-H in CC(C)CN=CCCN 405.1, O-O in hydrogen peroxide, OO 209.5; formed C-O in CC(C)CN=C(O)CCN 450.5, H-O in water, O 496.4; ΔH 614.6 - 946.9 = -332.3 kJ/mol

CSCc1ncsn1 + chlorine, ClCl → CSCc1nsc(Cl)n1 + hydrogen chloride, Cl; broken C-H in CSCc1ncsn1 471.0, Cl-Cl in chlorine, ClCl 242.0; formed C-Cl in CSCc1nsc(Cl)n1 392.8, H-Cl in hydrogen chloride, Cl 431.1; ΔH 713.0 - 823.9 = -110.9 kJ/mol